**Computed conformers of C=C(C)COCF (isolated molecules, atoms numbered as in the SMILES, hydrogens last, ±0.4 kJ/mol)**

conformer	shape	energy above the lowest (kJ/mol)
1	C1-C2-C4-O5 122°; C2-C4-O5-C6 -70°; C4-O5-C6-F7 -71°	0.0
2	C1-C2-C4-O5 126°; C2-C4-O5-C6 -177°; C4-O5-C6-F7 -70°	2.2
3	C1-C2-C4-O5 0°; C2-C4-O5-C6 -172°; C4-O5-C6-F7 -69°	2.5
4	C1-C2-C4-O5 -8°; C2-C4-O5-C6 -84°; C4-O5-C6-F7 -74°	2.7
5	C1-C2-C4-O5 -128°; C2-C4-O5-C6 71°; C4-O5-C6-F7 -83°	3.2